Computed enthalpies of homolysis (gas phase, 298.15 K, from a machine-learned potential, ±0.02 eV)

**O=C(C[N+](=O)[O-])C(O)C1CCC1**

bond	radicals formed	enthalpy of homolysis (eV)
C-C	O=[C]C(O)C1CCC1 + [CH2][N+](=O)[O-]	3.539
C-C	O=[C]C[N+](=O)[O-] + O[CH]C1CCC1	3.566
C-O	O=C([CH]C1CCC1)C[N+](=O)[O-] + [OH] (hydroxyl radical)	3.727
C-C	O=C([CH]O)C[N+](=O)[O-] + [CH]1CCC1	3.134
C-H	O=C([CH][N+](=O)[O-])C(O)C1CCC1 + [H] (hydrogen atom)	4.152
C-H	O=C(C[N+](=O)[O-])[C](O)C1CCC1 + [H] (hydrogen atom)	3.315
O-H	[O]C(C(=O)C[N+](=O)[O-])C1CCC1 + [H] (hydrogen atom)	4.642
C-H	O=C(C[N+](=O)[O-])C(O)[C]1CCC1 + [H] (hydrogen atom)	4.322
C-H	O=C(C[N+](=O)[O-])C(O)C1[CH]CC1 + [H] (hydrogen atom)	4.379
C-H	O=C(C[N+](=O)[O-])C(O)C1C[CH]C1 + [H] (hydrogen atom)	4.353
C-N	[CH2]C(=O)C(O)C1CCC1 + O=[N+][O-]	2.166

**O=C(C[SiH3])C(O)S**

bond	radicals formed	enthalpy of homolysis (eV)
C-C	O=[C]C(O)S + [CH2][SiH3]	3.783
C-Si	[CH2]C(=O)C(O)S + [SiH3]	3.557
C-C	O=[C]C[SiH3] + O[CH]S	3.402
C-O	O=C([CH]S)C[SiH3] + [OH] (hydroxyl radical)	3.449
C-S	O=C([CH]O)C[SiH3] + [SH] (sulfanyl radical)	2.480
C-H	O=C([CH][SiH3])C(O)S + [H] (hydrogen atom)	4.094
Si-H	O=C(C[SiH2])C(O)S + [H] (hydrogen atom)	4.029
C-H	O=C(C[SiH3])[C](O)S + [H] (hydrogen atom)	3.563
O-H	[O]C(S)C(=O)C[SiH3] + [H] (hydrogen atom)	4.587
S-H	O=C(C[SiH3])C(O)[S] + [H] (hydrogen atom)	3.807

**O=C(Cc1ccc(Cl)cc1)C(O)Br**

bond	radicals formed	enthalpy of homolysis (eV)
C-C	O=[C]C(O)Br + [CH2]c1ccc(Cl)cc1	3.329
C-C	[CH2]C(=O)C(O)Br + Clc1cc[c]cc1	4.229
C-Cl	O=C(Cc1cc[c]cc1)C(O)Br + [Cl] (chlorine atom)	4.200
C-C	O=[C]Cc1ccc(Cl)cc1 + O[CH]Br	3.610
C-O	O=C([CH]Br)Cc1ccc(Cl)cc1 + [OH] (hydroxyl radical)	3.965
C-Br	O=C([CH]O)Cc1ccc(Cl)cc1 + [Br] (bromine atom)	2.338
C-H	O=C([CH]c1ccc(Cl)cc1)C(O)Br + [H] (hydrogen atom)	3.583
C-H	O=C(Cc1[c]cc(Cl)cc1)C(O)Br + [H] (hydrogen atom)	4.906
C-H	O=C(Cc1c[c]c(Cl)cc1)C(O)Br + [H] (hydrogen atom)	4.974
C-H	O=C(Cc1ccc(Cl)cc1)[C](O)Br + [H] (hydrogen atom)	3.685
O-H	[O]C(Br)C(=O)Cc1ccc(Cl)cc1 + [H] (hydrogen atom)	4.478

**O=C(Cc1ccc([N+](=O)[O-])cc1)C(O)C1CC1**

bond	radicals formed	enthalpy of homolysis (eV)
C-C	O=[C]C(O)C1CC1 + [CH2]c1ccc([N+](=O)[O-])cc1	3.168
C-C	[CH2]C(=O)C(O)C1CC1 + O=[N+]([O-])c1cc[c]cc1	4.200
C-C	O=[C]Cc1ccc([N+](=O)[O-])cc1 + O[CH]C1CC1	3.514
C-O	O=C([CH]C1CC1)Cc1ccc([N+](=O)[O-])cc1 + [OH] (hydroxyl radical)	3.681
C-C	O=C([CH]O)Cc1ccc([N+](=O)[O-])cc1 + [CH]1CC1	3.503
C-H	O=C([CH]c1ccc([N+](=O)[O-])cc1)C(O)C1CC1 + [H] (hydrogen atom)	3.623
C-H	O=C(Cc1[c]cc([N+](=O)[O-])cc1)C(O)C1CC1 + [H] (hydrogen atom)	4.917
C-H	O=C(Cc1c[c]c([N+](=O)[O-])cc1)C(O)C1CC1 + [H] (hydrogen atom)	5.012
C-H	O=C(Cc1ccc([N+](=O)[O-])cc1)[C](O)C1CC1 + [H] (hydrogen atom)	3.266
O-H	[O]C(C(=O)Cc1ccc([N+](=O)[O-])cc1)C1CC1 + [H] (hydrogen atom)	4.660
C-H	O=C(Cc1ccc([N+](=O)[O-])cc1)C(O)[C]1CC1 + [H] (hydrogen atom)	4.647
C-H	O=C(Cc1ccc([N+](=O)[O-])cc1)C(O)C1[CH]C1 + [H] (hydrogen atom)	4.728
C-N	O=C(Cc1cc[c]cc1)C(O)C1CC1 + O=[N+][O-]	3.176